Effects of one substituent (calculated, gas phase, 298.15 K, machine-learned potential, ±0.6 kcal/mol)

**Bond dissociation enthalpy**

substituent	molecule	product	bond dissociation enthalpy (kcal/mol)
2-hydroxyethyl	COC(CCO)(Cc1ccc(C#N)cc1)OC	[CH2]OC(CCO)(Cc1ccc(C#N)cc1)OC + [H]	96.2
H	COC(Cc1ccc(C#N)cc1)OC	[CH2]OC(Cc1ccc(C#N)cc1)OC + [H]	96.3
cyanomethyl	COC(CC#N)(Cc1ccc(C#N)cc1)OC	[CH2]OC(CC#N)(Cc1ccc(C#N)cc1)OC + [H]	96.7
chloro	COC(Cl)(Cc1ccc(C#N)cc1)OC	[CH2]OC(Cl)(Cc1ccc(C#N)cc1)OC + [H]	97.6
acetyl	COC(Cc1ccc(C#N)cc1)(OC)C(C)=O	[CH2]OC(Cc1ccc(C#N)cc1)(OC)C(C)=O + [H]	97.9
methylsulfonyl	COC(Cc1ccc(C#N)cc1)(OC)S(C)(=O)=O	[CH2]OC(Cc1ccc(C#N)cc1)(OC)S(C)(=O)=O + [H]	98.3

substituent	molecule	product	bond dissociation enthalpy (kcal/mol)
vinyl	C=CCNC(=O)NCC(C)=O	[CH2]C=C + CC(=O)CNC([NH])=O	76.2
ethynyl	C#CCNC(=O)NCC(C)=O	C#C[CH2] + CC(=O)CNC([NH])=O	77.8
phenyl	CC(=O)CNC(=O)NCc1ccccc1	CC(=O)CNC([NH])=O + [CH2]c1ccccc1	79.2
formyl	CC(=O)CNC(=O)NCC=O	CC(=O)CNC([NH])=O + [CH2]C=O	85.1
mercapto	CC(=O)CNC(=O)NCS	CC(=O)CNC([NH])=O + [CH2]S	85.7
amino	CC(=O)CNC(=O)NCN	CC(=O)CNC([NH])=O + [CH2]N	86.7
acetyl	CC(=O)CNC(=O)NCC(C)=O	[CH2]C(C)=O + CC(=O)CNC([NH])=O	87.0
carboxy	CC(=O)CNC(=O)NCC(=O)O	CC(=O)CNC([NH])=O + [CH2]C(=O)O	87.4
methoxycarbonyl	COC(=O)CNC(=O)NCC(C)=O	[CH2]C(=O)OC + CC(=O)CNC([NH])=O	87.7
cyclopropyl	CC(=O)CNC(=O)NCC1CC1	CC(=O)CNC([NH])=O + [CH2]C1CC1	88.9
H	CNC(=O)NCC(C)=O	[CH3] + CC(=O)CNC([NH])=O	89.9
acetamido	CC(=O)CNC(=O)NCNC(C)=O	CC(=O)CNC([NH])=O + [CH2]NC(C)=O	90.1
methyl	CCNC(=O)NCC(C)=O	[CH2]C + CC(=O)CNC([NH])=O	90.6
ethyl	CCCNC(=O)NCC(C)=O	[CH2]CC + CC(=O)CNC([NH])=O	90.7
chloro	CC(=O)CNC(=O)NCCl	CC(=O)CNC([NH])=O + [CH2]Cl	91.2
methoxy	COCNC(=O)NCC(C)=O	[CH2]OC + CC(=O)CNC([NH])=O	91.4
isopropyl	CC(=O)CNC(=O)NCC(C)C	CC(=O)CNC([NH])=O + [CH2]C(C)C	91.8
tert-butyl	CC(=O)CNC(=O)NCC(C)(C)C	CC(=O)CNC([NH])=O + [CH2]C(C)(C)C	92.6
aminomethyl	CC(=O)CNC(=O)NCCN	CC(=O)CNC([NH])=O + [CH2]CN	93.4
nitro	CC(=O)CNC(=O)NC[N+](=O)[O-]	CC(=O)CNC([NH])=O + [CH2][N+](=O)[O-]	93.9

**Imine formation with methylamine with CN**

substituent	molecule	product	reaction enthalpy (kcal/mol)
isopropenyl	C=C(C)CC(=O)CC(O)CO	C=C(C)CC(CC(O)CO)=NC + O	-2.3
nitro	O=C(CC(O)CO)C[N+](=O)[O-]	CN=C(CC(O)CO)C[N+](=O)[O-] + O	-1.8
H	CC(=O)CC(O)CO	CN=C(C)CC(O)CO + O	-1.5
4-nitrophenyl	O=C(Cc1ccc([N+](=O)[O-])cc1)CC(O)CO	CN=C(Cc1ccc([N+](=O)[O-])cc1)CC(O)CO + O	-1.0
acetoxy	CC(=O)OCC(=O)CC(O)CO	CN=C(COC(C)=O)CC(O)CO + O	1.9
trimethylsilyl	C[Si](C)(C)CC(=O)CC(O)CO	CN=C(CC(O)CO)C[Si](C)(C)C + O	2.7